Vibrations (calculated, gas phase, harmonic)

O=C1C[C@H](CO)CCN1Br, C6H10BrNO2

Frequencies (harmonic, cm-1): 58, 86, 124, 154, 186, 221, 233, 255, 270, 371, 404, 476, 526, 588, 619, 679, 827, 885, 901, 972, 990, 1008, 1072, 1106, 1115, 1160, 1171, 1190, 1232, 1242, 1278, 1303, 1308, 1322, 1352, 1382, 1416, 1429, 1461, 1473, 1495, 1526, 1529, 1748, 2992, 3021, 3023, 3034, 3038, 3047, 3106, 3114, 3116, 3863
Zero-point energy: 427.7 kJ/mol
Entropy at 298.15 K (vibrations below 60 cm^-1 counted as 60): 427.3 J/(mol K)
Rotational constants (GHz): 2.476, 0.440, 0.382

O=C1C[C@H](CO)CCN1C(F)(F)F, C7H10F3NO2

Frequencies (harmonic, cm-1): 41, 47, 99, 133, 146, 175, 222, 236, 259, 288, 368, 393, 411, 428, 474, 529, 546, 595, 622, 666, 683, 767, 837, 895, 934, 981, 1000, 1024, 1078, 1113, 1118, 1159, 1159, 1191, 1222, 1236, 1244, 1257, 1284, 1304, 1308, 1317, 1338, 1362, 1384, 1422, 1449, 1462, 1473, 1497, 1526, 1533, 1778, 2993, 3021, 3026, 3031, 3038, 3047, 3116, 3119, 3145, 3863
Zero-point energy: 469.0 kJ/mol
Entropy at 298.15 K (vibrations below 60 cm^-1 counted as 60): 457.8 J/(mol K)
Rotational constants (GHz): 1.760, 0.442, 0.385